Geometry (calculated, isolated molecules, Å, at the energy minimum)

28
C12H11ClO4
O -1.086 -0.136 2.171
O -4.130 -1.058 0.788
H 2.628 2.545 -0.071
H -0.553 0.903 -1.648
C 2.772 1.785 -0.823
Cl 5.286 1.025 -3.832
H 3.291 -0.963 -3.494
C -1.894 -0.304 1.279
C -1.742 0.173 -0.101
C -0.565 0.559 -0.620
H -4.246 -2.731 4.072
H -4.612 -3.090 2.359
C 3.137 -0.198 -2.747
H -2.637 0.182 -0.705
H 1.439 -1.148 -1.864
H 4.487 2.736 -1.714
H 0.235 1.337 1.767
C 3.987 0.900 -2.692
C 3.814 1.892 -1.739
C 0.764 0.558 0.110
C 1.909 0.695 -0.861
C -4.414 -2.310 3.089
O 0.819 1.612 1.051
C -3.211 -1.040 1.568
O -3.199 -1.620 2.757
H -5.246 -1.611 3.102
H 0.866 -0.401 0.629
C 2.101 -0.291 -1.828
SMILES: COC(=O)C(=O)/C=C\[C@H](O)c1ccc(Cl)cc1

25
C10H10O5
C 0.553 1.307 -4.340
C -0.737 1.633 -4.584
H -1.139 1.979 -5.519
C 0.012 -0.762 -0.792
H 0.740 -2.006 5.394
H 0.910 -0.319 5.958
C 0.273 -1.302 0.410
O 0.707 0.907 -3.045
C 1.145 -1.024 5.170
O 1.315 -2.267 2.852
H 2.219 -1.101 5.025
O -1.955 0.655 -0.658
H -0.019 1.333 -0.439
H -1.951 0.663 0.307
H 0.258 -1.342 -1.673
O 0.527 -0.493 3.989
C -1.445 1.423 -3.353
C -0.522 0.988 -2.465
H -2.489 1.572 -3.148
H 1.443 1.302 -4.940
H 0.731 -2.277 0.483
C -0.593 0.607 -1.027
C 0.701 -1.231 2.904
O -0.696 0.367 1.814
C 0.011 -0.613 1.678
SMILES: COC(=O)C(=O)/C=C\[C@H](O)c1ccco1

30
C10H16O4
H -1.558 2.550 -1.389
H -2.325 -3.985 -1.252
H -0.657 4.018 -0.978
H -1.884 2.049 1.099
C -0.571 2.946 -1.159
H -1.035 3.561 1.430
H 2.083 2.685 -0.480
C 1.178 -2.154 -0.505
H -0.493 2.068 2.190
C 0.145 0.767 -0.192
O 2.385 -2.870 -0.599
C 1.210 -1.308 0.733
H 1.859 2.407 1.249
C -0.902 2.490 1.273
C 1.408 2.848 0.361
O -1.156 -2.569 -0.283
H -2.171 -4.204 0.500
H 0.905 0.418 1.844
C -2.271 -3.472 -0.297
O -0.238 0.272 -1.237
H 2.137 -3.797 -0.718
H 1.324 3.922 0.525
C 0.023 -3.145 -0.468
H -3.145 -2.850 -0.143
C 0.763 -0.054 0.882
H 0.059 2.790 -2.033
C 0.021 2.268 0.069
O 0.195 -4.332 -0.613
H 1.689 -1.795 1.575
H 1.021 -1.525 -1.383
SMILES: COC(=O)[C@H](O)/C=C\C(=O)C(C)(C)C

25
C9H12O4
C 3.068 -0.540 -1.741
C 2.116 0.634 -1.629
O 1.230 -0.068 0.441
H -1.802 -3.300 0.316
H -2.717 1.531 2.544
O -1.639 -1.348 0.783
H 4.215 1.351 -1.652
H -0.353 0.780 1.719
C -1.357 0.953 1.327
C -2.304 -2.605 0.976
H -2.159 1.866 -0.475
C 3.534 0.718 -1.106
H 3.423 -0.784 -2.730
H -2.212 -2.920 2.012
C -1.278 1.345 -0.119
H -3.356 -2.516 0.720
H 3.627 0.722 -0.031
H 2.849 -1.370 -1.087
C -0.254 1.154 -0.960
H -0.346 1.528 -1.972
C -2.123 -0.351 1.508
O -3.064 -0.438 2.261
C 1.039 0.516 -0.614
H 1.882 1.176 -2.532
O -2.019 1.969 2.039
SMILES: COC(=O)[C@H](O)/C=C\C(=O)C1CC1